Effects of one substituent, calculated (isolated molecules, 298.15 K, ±0.4 kcal/mol)

**Bond dissociation enthalpy**

substituent: molecule; product; bond dissociation enthalpy (kcal/mol)
- 4-pyridyl: N#CC(CCl)c1ccncc1; [C]#N + ClC[CH]c1ccncc1; 105.2
- amino: N#CC(N)CCl; [C]#N + N[CH]CCl; 107.3
- methylthio: CSC(C#N)CCl; CS[CH]CCl + [C]#N; 107.6
- trifluoromethoxy: N#CC(CCl)OC(F)(F)F; [C]#N + FC(F)(F)O[CH]CCl; 109.6
- fluoro: N#CC(F)CCl; [C]#N + F[CH]CCl; 111.8

substituent: molecule; product; bond dissociation enthalpy (kcal/mol)
- vinyl: C=CC(O)(C#N)C[N+](=O)[O-]; C=C[C](O)C#N + [CH2][N+](=O)[O-]; 64.6
- acetyl: CC(=O)C(O)(C#N)C[N+](=O)[O-]; CC(=O)[C](O)C#N + [CH2][N+](=O)[O-]; 64.7
- 4-methylphenyl: Cc1ccc(C(O)(C#N)C[N+](=O)[O-])cc1; Cc1ccc([C](O)C#N)cc1 + [CH2][N+](=O)[O-]; 66.6
- methyl: CC(O)(C#N)C[N+](=O)[O-]; C[C](O)C#N + [CH2][N+](=O)[O-]; 75.5
- H: N#CC(O)C[N+](=O)[O-]; N#C[CH]O + [CH2][N+](=O)[O-]; 76.0

**Proton affinity**

substituent: molecule; product; proton affinity (kcal/mol)
- mercapto: NCC(N)CS; NCC([NH3+])CS; 228.4
- H: CC(N)CN; CC([NH3+])CN; 228.8
- hydroxymethyl: NCC(N)CCO; NCC([NH3+])CCO; 236.0
- benzyl: NCC(N)CCc1ccccc1; NCC([NH3+])CCc1ccccc1; 236.9
- acetamido: CC(=O)NCC(N)CN; CC(=O)NCC([NH3+])CN; 238.4